Calculated bond dissociation enthalpy by substituent (gas phase, 298.15 K, ±1.7 kJ/mol)

{"substituent": "H", "molecule": "C=C=CCC", "product": "[CH]=C=C + [CH2]C", "bond_dissociation_enthalpy_kj_per_mol": 331}
{"substituent": "fluoromethyl", "molecule": "CCC=C=CCF", "product": "[CH2]C + [CH]=C=CCF", "bond_dissociation_enthalpy_kj_per_mol": 333}
{"substituent": "trimethylsilyl", "molecule": "CCC=C=C[Si](C)(C)C", "product": "[CH2]C + [CH]=C=C[Si](C)(C)C", "bond_dissociation_enthalpy_kj_per_mol": 334}
{"substituent": "4-pyridyl", "molecule": "CCC=C=Cc1ccncc1", "product": "[CH2]C + [CH]=C=Cc1ccncc1", "bond_dissociation_enthalpy_kj_per_mol": 309}
{"substituent": "ethyl", "molecule": "CCC=C=CCC", "product": "[CH2]C + [CH]=C=CCC", "bond_dissociation_enthalpy_kj_per_mol": 329}
{"substituent": "chloro", "molecule": "CCC=C=CCl", "product": "[CH2]C + [CH]=C=CCl", "bond_dissociation_enthalpy_kj_per_mol": 328}
{"substituent": "methylthio", "molecule": "CCC=C=CSC", "product": "[CH2]C + [CH]=C=CSC", "bond_dissociation_enthalpy_kj_per_mol": 314}
{"substituent": "methyl", "molecule": "CC=C=CCC", "product": "[CH]=C=CC + [CH2]C", "bond_dissociation_enthalpy_kj_per_mol": 329}

{"substituent": "tert-butyl", "molecule": "CC(C)(C)CC(=O)c1cccc(CO)c1", "product": "[CH2]C(C)(C)C + O=[C]c1cccc(CO)c1", "bond_dissociation_enthalpy_kj_per_mol": 350}
{"substituent": "hydroxymethyl", "molecule": "O=C(CCO)c1cccc(CO)c1", "product": "O=[C]c1cccc(CO)c1 + [CH2]CO", "bond_dissociation_enthalpy_kj_per_mol": 363}
{"substituent": "fluoro", "molecule": "O=C(CF)c1cccc(CO)c1", "product": "O=[C]c1cccc(CO)c1 + [CH2]F", "bond_dissociation_enthalpy_kj_per_mol": 342}
{"substituent": "carbamoyl", "molecule": "NC(=O)CC(=O)c1cccc(CO)c1", "product": "[CH2]C(N)=O + O=[C]c1cccc(CO)c1", "bond_dissociation_enthalpy_kj_per_mol": 342}
{"substituent": "methyl", "molecule": "CCC(=O)c1cccc(CO)c1", "product": "[CH2]C + O=[C]c1cccc(CO)c1", "bond_dissociation_enthalpy_kj_per_mol": 352}
{"substituent": "H", "molecule": "CC(=O)c1cccc(CO)c1", "product": "[CH3] + O=[C]c1cccc(CO)c1", "bond_dissociation_enthalpy_kj_per_mol": 356}
{"substituent": "acetyl", "molecule": "CC(=O)CC(=O)c1cccc(CO)c1", "product": "[CH2]C(C)=O + O=[C]c1cccc(CO)c1", "bond_dissociation_enthalpy_kj_per_mol": 327}
{"substituent": "isopropyl", "molecule": "CC(C)CC(=O)c1cccc(CO)c1", "product": "[CH2]C(C)C + O=[C]c1cccc(CO)c1", "bond_dissociation_enthalpy_kj_per_mol": 354}
{"substituent": "acetoxy", "molecule": "CC(=O)OCC(=O)c1cccc(CO)c1", "product": "[CH2]OC(C)=O + O=[C]c1cccc(CO)c1", "bond_dissociation_enthalpy_kj_per_mol": 343}
{"substituent": "nitro", "molecule": "O=C(C[N+](=O)[O-])c1cccc(CO)c1", "product": "O=[C]c1cccc(CO)c1 + [CH2][N+](=O)[O-]", "bond_dissociation_enthalpy_kj_per_mol": 336}
{"substituent": "cyano", "molecule": "N#CCC(=O)c1cccc(CO)c1", "product": "[CH2]C#N + O=[C]c1cccc(CO)c1", "bond_dissociation_enthalpy_kj_per_mol": 314}
{"substituent": "hydroxy", "molecule": "O=C(CO)c1cccc(CO)c1", "product": "O=[C]c1cccc(CO)c1 + [CH2]O", "bond_dissociation_enthalpy_kj_per_mol": 347}
{"substituent": "methoxy", "molecule": "COCC(=O)c1cccc(CO)c1", "product": "[CH2]OC + O=[C]c1cccc(CO)c1", "bond_dissociation_enthalpy_kj_per_mol": 328}
{"substituent": "mercapto", "molecule": "O=C(CS)c1cccc(CO)c1", "product": "O=[C]c1cccc(CO)c1 + [CH2]S", "bond_dissociation_enthalpy_kj_per_mol": 321}
{"substituent": "ethynyl", "molecule": "C#CCC(=O)c1cccc(CO)c1", "product": "C#C[CH2] + O=[C]c1cccc(CO)c1", "bond_dissociation_enthalpy_kj_per_mol": 299}
{"substituent": "formyl", "molecule": "O=CCC(=O)c1cccc(CO)c1", "product": "[CH2]C=O + O=[C]c1cccc(CO)c1", "bond_dissociation_enthalpy_kj_per_mol": 317}
{"substituent": "bromo", "molecule": "O=C(CBr)c1cccc(CO)c1", "product": "O=[C]c1cccc(CO)c1 + [CH2]Br", "bond_dissociation_enthalpy_kj_per_mol": 341}
{"substituent": "cyclopropyl", "molecule": "O=C(CC1CC1)c1cccc(CO)c1", "product": "O=[C]c1cccc(CO)c1 + [CH2]C1CC1", "bond_dissociation_enthalpy_kj_per_mol": 338}
{"substituent": "methoxycarbonyl", "molecule": "COC(=O)CC(=O)c1cccc(CO)c1", "product": "[CH2]C(=O)OC + O=[C]c1cccc(CO)c1", "bond_dissociation_enthalpy_kj_per_mol": 330}
{"substituent": "methylsulfonyl", "molecule": "CS(=O)(=O)CC(=O)c1cccc(CO)c1", "product": "[CH2]S(C)(=O)=O + O=[C]c1cccc(CO)c1", "bond_dissociation_enthalpy_kj_per_mol": 360}
{"substituent": "vinyl", "molecule": "C=CCC(=O)c1cccc(CO)c1", "product": "[CH2]C=C + O=[C]c1cccc(CO)c1", "bond_dissociation_enthalpy_kj_per_mol": 288}
{"substituent": "carboxy", "molecule": "O=C(O)CC(=O)c1cccc(CO)c1", "product": "[CH2]C(=O)O + O=[C]c1cccc(CO)c1", "bond_dissociation_enthalpy_kj_per_mol": 329}
{"substituent": "benzyl", "molecule": "O=C(CCc1ccccc1)c1cccc(CO)c1", "product": "O=[C]c1cccc(CO)c1 + [CH2]Cc1ccccc1", "bond_dissociation_enthalpy_kj_per_mol": 363}
{"substituent": "amino", "molecule": "NCC(=O)c1cccc(CO)c1", "product": "[CH2]N + O=[C]c1cccc(CO)c1", "bond_dissociation_enthalpy_kj_per_mol": 324}
{"substituent": "trifluoromethyl", "molecule": "O=C(CC(F)(F)F)c1cccc(CO)c1", "product": "O=[C]c1cccc(CO)c1 + [CH2]C(F)(F)F", "bond_dissociation_enthalpy_kj_per_mol": 348}
{"substituent": "phenyl", "molecule": "O=C(Cc1ccccc1)c1cccc(CO)c1", "product": "O=[C]c1cccc(CO)c1 + [CH2]c1ccccc1", "bond_dissociation_enthalpy_kj_per_mol": 303}
{"substituent": "methylthio", "molecule": "CSCC(=O)c1cccc(CO)c1", "product": "[CH2]SC + O=[C]c1cccc(CO)c1", "bond_dissociation_enthalpy_kj_per_mol": 321}
{"substituent": "chloro", "molecule": "O=C(CCl)c1cccc(CO)c1", "product": "O=[C]c1cccc(CO)c1 + [CH2]Cl", "bond_dissociation_enthalpy_kj_per_mol": 333}
{"substituent": "acetamido", "molecule": "CC(=O)NCC(=O)c1cccc(CO)c1", "product": "[CH2]NC(C)=O + O=[C]c1cccc(CO)c1", "bond_dissociation_enthalpy_kj_per_mol": 332}
{"substituent": "dimethylamino", "molecule": "CN(C)CC(=O)c1cccc(CO)c1", "product": "[CH2]N(C)C + O=[C]c1cccc(CO)c1", "bond_dissociation_enthalpy_kj_per_mol": 313}
{"substituent": "aminomethyl", "molecule": "NCCC(=O)c1cccc(CO)c1", "product": "[CH2]CN + O=[C]c1cccc(CO)c1", "bond_dissociation_enthalpy_kj_per_mol": 359}
{"substituent": "ethyl", "molecule": "CCCC(=O)c1cccc(CO)c1", "product": "[CH2]CC + O=[C]c1cccc(CO)c1", "bond_dissociation_enthalpy_kj_per_mol": 353}

{"substituent": "methylsulfinyl", "molecule": "CS(=O)C[SiH3]", "product": "CS(=O)[CH][SiH3] + [H]", "bond_dissociation_enthalpy_kj_per_mol": 402}
{"substituent": "silyl", "molecule": "[SiH3]C[SiH3]", "product": "[SiH3][CH][SiH3] + [H]", "bond_dissociation_enthalpy_kj_per_mol": 414}
{"substituent": "ethynyl", "molecule": "C#CC[SiH3]", "product": "C#C[CH][SiH3] + [H]", "bond_dissociation_enthalpy_kj_per_mol": 371}
{"substituent": "methyl", "molecule": "CC[SiH3]", "product": "C[CH][SiH3] + [H]", "bond_dissociation_enthalpy_kj_per_mol": 406}
{"substituent": "phenoxy", "molecule": "[SiH3]COc1ccccc1", "product": "[SiH3][CH]Oc1ccccc1 + [H]", "bond_dissociation_enthalpy_kj_per_mol": 383}
{"substituent": "chloromethyl", "molecule": "[SiH3]CCCl", "product": "[SiH3][CH]CCl + [H]", "bond_dissociation_enthalpy_kj_per_mol": 411}
{"substituent": "tert-butyl", "molecule": "CC(C)(C)C[SiH3]", "product": "CC(C)(C)[CH][SiH3] + [H]", "bond_dissociation_enthalpy_kj_per_mol": 407}
{"substituent": "propargyl", "molecule": "C#CCC[SiH3]", "product": "C#CC[CH][SiH3] + [H]", "bond_dissociation_enthalpy_kj_per_mol": 409}
{"substituent": "trifluoromethoxy", "molecule": "FC(F)(F)OC[SiH3]", "product": "FC(F)(F)O[CH][SiH3] + [H]", "bond_dissociation_enthalpy_kj_per_mol": 396}
{"substituent": "phenyl", "molecule": "[SiH3]Cc1ccccc1", "product": "[SiH3][CH]c1ccccc1 + [H]", "bond_dissociation_enthalpy_kj_per_mol": 369}
{"substituent": "carbamoyl", "molecule": "NC(=O)C[SiH3]", "product": "NC(=O)[CH][SiH3] + [H]", "bond_dissociation_enthalpy_kj_per_mol": 400}
{"substituent": "hydroxymethyl", "molecule": "OCC[SiH3]", "product": "OC[CH][SiH3] + [H]", "bond_dissociation_enthalpy_kj_per_mol": 407}
{"substituent": "4-fluorophenyl", "molecule": "Fc1ccc(C[SiH3])cc1", "product": "Fc1ccc([CH][SiH3])cc1 + [H]", "bond_dissociation_enthalpy_kj_per_mol": 369}
{"substituent": "methylsulfonyl", "molecule": "CS(=O)(=O)C[SiH3]", "product": "CS(=O)(=O)[CH][SiH3] + [H]", "bond_dissociation_enthalpy_kj_per_mol": 419}
{"substituent": "acetoxy", "molecule": "CC(=O)OC[SiH3]", "product": "CC(=O)O[CH][SiH3] + [H]", "bond_dissociation_enthalpy_kj_per_mol": 385}
{"substituent": "isopropenyl", "molecule": "C=C(C)C[SiH3]", "product": "C=C(C)[CH][SiH3] + [H]", "bond_dissociation_enthalpy_kj_per_mol": 365}
{"substituent": "cyclopropyl", "molecule": "[SiH3]CC1CC1", "product": "[SiH3][CH]C1CC1 + [H]", "bond_dissociation_enthalpy_kj_per_mol": 395}
{"substituent": "fluoromethyl", "molecule": "FCC[SiH3]", "product": "FC[CH][SiH3] + [H]", "bond_dissociation_enthalpy_kj_per_mol": 410}
{"substituent": "methoxycarbonyl", "molecule": "COC(=O)C[SiH3]", "product": "COC(=O)[CH][SiH3] + [H]", "bond_dissociation_enthalpy_kj_per_mol": 402}
{"substituent": "H", "molecule": "C[SiH3]", "product": "[CH2][SiH3] + [H]", "bond_dissociation_enthalpy_kj_per_mol": 425}
{"substituent": "2-thienyl", "molecule": "[SiH3]Cc1cccs1", "product": "[SiH3][CH]c1cccs1 + [H]", "bond_dissociation_enthalpy_kj_per_mol": 353}
{"substituent": "4-pyridyl", "molecule": "[SiH3]Cc1ccncc1", "product": "[SiH3][CH]c1ccncc1 + [H]", "bond_dissociation_enthalpy_kj_per_mol": 378}
{"substituent": "carboxy", "molecule": "O=C(O)C[SiH3]", "product": "O=C(O)[CH][SiH3] + [H]", "bond_dissociation_enthalpy_kj_per_mol": 400}
{"substituent": "4-aminophenyl", "molecule": "Nc1ccc(C[SiH3])cc1", "product": "Nc1ccc([CH][SiH3])cc1 + [H]", "bond_dissociation_enthalpy_kj_per_mol": 362}
{"substituent": "4-methoxyphenyl", "molecule": "COc1ccc(C[SiH3])cc1", "product": "COc1ccc([CH][SiH3])cc1 + [H]", "bond_dissociation_enthalpy_kj_per_mol": 365}
{"substituent": "vinyl", "molecule": "C=CC[SiH3]", "product": "C=C[CH][SiH3] + [H]", "bond_dissociation_enthalpy_kj_per_mol": 357}
{"substituent": "propynyl", "molecule": "CC#CC[SiH3]", "product": "CC#C[CH][SiH3] + [H]", "bond_dissociation_enthalpy_kj_per_mol": 367}
{"substituent": "bromo", "molecule": "[SiH3]CBr", "product": "[SiH3][CH]Br + [H]", "bond_dissociation_enthalpy_kj_per_mol": 401}
{"substituent": "2-furyl", "molecule": "[SiH3]Cc1ccco1", "product": "[SiH3][CH]c1ccco1 + [H]", "bond_dissociation_enthalpy_kj_per_mol": 348}
{"substituent": "chloro", "molecule": "[SiH3]CCl", "product": "[SiH3][CH]Cl + [H]", "bond_dissociation_enthalpy_kj_per_mol": 395}
{"substituent": "4-methylphenyl", "molecule": "Cc1ccc(C[SiH3])cc1", "product": "Cc1ccc([CH][SiH3])cc1 + [H]", "bond_dissociation_enthalpy_kj_per_mol": 368}
{"substituent": "cyanomethyl", "molecule": "N#CCC[SiH3]", "product": "N#CC[CH][SiH3] + [H]", "bond_dissociation_enthalpy_kj_per_mol": 414}
{"substituent": "4-(trifluoromethyl)phenyl", "molecule": "FC(F)(F)c1ccc(C[SiH3])cc1", "product": "FC(F)(F)c1ccc([CH][SiH3])cc1 + [H]", "bond_dissociation_enthalpy_kj_per_mol": 373}
{"substituent": "ethyl", "molecule": "CCC[SiH3]", "product": "CC[CH][SiH3] + [H]", "bond_dissociation_enthalpy_kj_per_mol": 409}
{"substituent": "4-nitrophenyl", "molecule": "O=[N+]([O-])c1ccc(C[SiH3])cc1", "product": "O=[N+]([O-])c1ccc([CH][SiH3])cc1 + [H]", "bond_dissociation_enthalpy_kj_per_mol": 372}
{"substituent": "acetamido", "molecule": "CC(=O)NC[SiH3]", "product": "CC(=O)N[CH][SiH3] + [H]", "bond_dissociation_enthalpy_kj_per_mol": 368}
{"substituent": "2-hydroxyethyl", "molecule": "OCCC[SiH3]", "product": "OCC[CH][SiH3] + [H]", "bond_dissociation_enthalpy_kj_per_mol": 405}
{"substituent": "cyclobutyl", "molecule": "[SiH3]CC1CCC1", "product": "[SiH3][CH]C1CCC1 + [H]", "bond_dissociation_enthalpy_kj_per_mol": 406}
{"substituent": "fluoro", "molecule": "FC[SiH3]", "product": "F[CH][SiH3] + [H]", "bond_dissociation_enthalpy_kj_per_mol": 396}
{"substituent": "benzyl", "molecule": "[SiH3]CCc1ccccc1", "product": "[SiH3][CH]Cc1ccccc1 + [H]", "bond_dissociation_enthalpy_kj_per_mol": 407}